**Length of the C=O bond by substituent (calculated, isolated molecules)**

{"substituent": "acetamido", "molecule": "CC(=O)NCOC(=O)c1cccc(C(=O)O)c1", "length_of_the_c_o_bond_angstrom": 1.211}
{"substituent": "methylthio", "molecule": "CSCOC(=O)c1cccc(C(=O)O)c1", "length_of_the_c_o_bond_angstrom": 1.206}
{"substituent": "dimethylamino", "molecule": "CN(C)COC(=O)c1cccc(C(=O)O)c1", "length_of_the_c_o_bond_angstrom": 1.208}
{"substituent": "cyclopropyl", "molecule": "O=C(O)c1cccc(C(=O)OCC2CC2)c1", "length_of_the_c_o_bond_angstrom": 1.207}
{"substituent": "methoxy", "molecule": "COCOC(=O)c1cccc(C(=O)O)c1", "length_of_the_c_o_bond_angstrom": 1.205}
{"substituent": "nitro", "molecule": "O=C(O)c1cccc(C(=O)OC[N+](=O)[O-])c1", "length_of_the_c_o_bond_angstrom": 1.200}
{"substituent": "chloro", "molecule": "O=C(O)c1cccc(C(=O)OCCl)c1", "length_of_the_c_o_bond_angstrom": 1.205}
{"substituent": "fluoro", "molecule": "O=C(O)c1cccc(C(=O)OCF)c1", "length_of_the_c_o_bond_angstrom": 1.201}
{"substituent": "ethynyl", "molecule": "C#CCOC(=O)c1cccc(C(=O)O)c1", "length_of_the_c_o_bond_angstrom": 1.206}
{"substituent": "hydroxy", "molecule": "O=C(O)c1cccc(C(=O)OCO)c1", "length_of_the_c_o_bond_angstrom": 1.211}
{"substituent": "methylsulfonyl", "molecule": "CS(=O)(=O)COC(=O)c1cccc(C(=O)O)c1", "length_of_the_c_o_bond_angstrom": 1.205}
{"substituent": "H", "molecule": "COC(=O)c1cccc(C(=O)O)c1", "length_of_the_c_o_bond_angstrom": 1.206}
{"substituent": "bromo", "molecule": "O=C(O)c1cccc(C(=O)OCBr)c1", "length_of_the_c_o_bond_angstrom": 1.201}
{"substituent": "hydroxymethyl", "molecule": "O=C(O)c1cccc(C(=O)OCCO)c1", "length_of_the_c_o_bond_angstrom": 1.212}
{"substituent": "methoxycarbonyl", "molecule": "COC(=O)COC(=O)c1cccc(C(=O)O)c1", "length_of_the_c_o_bond_angstrom": 1.204}
{"substituent": "acetyl", "molecule": "CC(=O)COC(=O)c1cccc(C(=O)O)c1", "length_of_the_c_o_bond_angstrom": 1.205}
{"substituent": "aminomethyl", "molecule": "NCCOC(=O)c1cccc(C(=O)O)c1", "length_of_the_c_o_bond_angstrom": 1.206}
{"substituent": "formyl", "molecule": "O=CCOC(=O)c1cccc(C(=O)O)c1", "length_of_the_c_o_bond_angstrom": 1.204}
{"substituent": "trifluoromethyl", "molecule": "O=C(O)c1cccc(C(=O)OCC(F)(F)F)c1", "length_of_the_c_o_bond_angstrom": 1.204}
{"substituent": "mercapto", "molecule": "O=C(O)c1cccc(C(=O)OCS)c1", "length_of_the_c_o_bond_angstrom": 1.207}
{"substituent": "isopropyl", "molecule": "CC(C)COC(=O)c1cccc(C(=O)O)c1", "length_of_the_c_o_bond_angstrom": 1.207}
{"substituent": "carbamoyl", "molecule": "NC(=O)COC(=O)c1cccc(C(=O)O)c1", "length_of_the_c_o_bond_angstrom": 1.204}
{"substituent": "methyl", "molecule": "CCOC(=O)c1cccc(C(=O)O)c1", "length_of_the_c_o_bond_angstrom": 1.207}
{"substituent": "acetoxy", "molecule": "CC(=O)OCOC(=O)c1cccc(C(=O)O)c1", "length_of_the_c_o_bond_angstrom": 1.203}
{"substituent": "cyano", "molecule": "N#CCOC(=O)c1cccc(C(=O)O)c1", "length_of_the_c_o_bond_angstrom": 1.204}
{"substituent": "amino", "molecule": "NCOC(=O)c1cccc(C(=O)O)c1", "length_of_the_c_o_bond_angstrom": 1.208}
{"substituent": "ethyl", "molecule": "CCCOC(=O)c1cccc(C(=O)O)c1", "length_of_the_c_o_bond_angstrom": 1.207}
{"substituent": "carboxy", "molecule": "O=C(O)COC(=O)c1cccc(C(=O)O)c1", "length_of_the_c_o_bond_angstrom": 1.204}
{"substituent": "tert-butyl", "molecule": "CC(C)(C)COC(=O)c1cccc(C(=O)O)c1", "length_of_the_c_o_bond_angstrom": 1.206}
{"substituent": "vinyl", "molecule": "C=CCOC(=O)c1cccc(C(=O)O)c1", "length_of_the_c_o_bond_angstrom": 1.207}